# Calculated conformers (isolated molecules, atoms numbered as in the SMILES, hydrogens last, from a machine-learned potential, ±0.1 kcal/mol)

## C[Si](C)(C)c1nc(C(=O)O)cc2c1CC[C@@H]2/C=C/c1cccnn1

conformer: shape | relative energy (kcal/mol)
1: C1-Si2-C5-N6 10°; N6-C7-C8-O9 -180°; C7-C8-O10-H34 0°; C15-C16-C17-C18 125°; C17-C18-C19-C20 -177°; hydrogen bond O10-H···N6 1.95 Å | 0.00
2: C1-Si2-C5-N6 -176°; N6-C7-C8-O9 180°; C7-C8-O10-H34 0°; C15-C16-C17-C18 122°; C17-C18-C19-C20 -9°; hydrogen bond O10-H···N6 1.96 Å | 0.65
3: C1-Si2-C5-N6 -10°; N6-C7-C8-O9 -179°; C7-C8-O10-H34 0°; C15-C16-C17-C18 -105°; C17-C18-C19-C20 18°; hydrogen bond O10-H···N6 1.95 Å | 1.00
4: C1-Si2-C5-N6 130°; N6-C7-C8-O9 180°; C7-C8-O10-H34 0°; C15-C16-C17-C18 10°; C17-C18-C19-C20 3°; hydrogen bond O10-H···N6 1.95 Å | 1.12
5: C1-Si2-C5-N6 -9°; N6-C7-C8-O9 -179°; C7-C8-O10-H34 0°; C15-C16-C17-C18 0°; C17-C18-C19-C20 178°; hydrogen bond O10-H···N6 1.95 Å | 1.82

## C[Si](C)(C)c1nc(C(=O)O)cc2c1CC[C@@H]2/C=C\c1cccnn1

1: C1-Si2-C5-N6 10°; N6-C7-C8-O9 179°; C7-C8-O10-H34 0°; C15-C16-C17-C18 93°; C17-C18-C19-C20 163°; hydrogen bond O10-H···N6 1.94 Å | 0.00
2: C1-Si2-C5-N6 -176°; N6-C7-C8-O9 179°; C7-C8-O10-H34 0°; C15-C16-C17-C18 95°; C17-C18-C19-C20 162°; hydrogen bond O10-H···N6 1.95 Å | 0.57
3: C1-Si2-C5-N6 -9°; N6-C7-C8-O9 180°; C7-C8-O10-H34 0°; C15-C16-C17-C18 148°; C17-C18-C19-C20 -165°; hydrogen bond O10-H···N6 1.94 Å | 1.10
4: C1-Si2-C5-N6 8°; N6-C7-C8-O9 -179°; C7-C8-O10-H34 0°; C15-C16-C17-C18 134°; C17-C18-C19-C20 40°; hydrogen bond O10-H···N6 1.95 Å | 1.77